## Conformers (computed, gas phase, atoms numbered as in the SMILES, hydrogens last, ±0.4 kJ/mol)

### O=C(c1ccc2sccc2c1)[C@H]1CCc2cccnc2O1

conformer,shape,relative energy (kJ/mol)
1,O1-C2-C3-C4 -12°; O1-C2-C12-C13 23°,0.0
2,O1-C2-C3-C4 -11°; O1-C2-C12-C13 22°,0.0
3,O1-C2-C3-C4 160°; O1-C2-C12-C13 22°,2.1
4,O1-C2-C3-C4 167°; O1-C2-C12-C13 16°,2.2
5,O1-C2-C3-C4 -3°; O1-C2-C12-C13 4°,2.8

### CC/C=C/CC#N

conformer,shape,relative energy (kJ/mol)
1,C1-C2-C3-C4 -118°; C3-C4-C5-C6 1°,0.0
2,C1-C2-C3-C4 0°; C3-C4-C5-C6 0°,0.3
3,C1-C2-C3-C4 -117°; C3-C4-C5-C6 -121°,2.6
4,C1-C2-C3-C4 -118°; C3-C4-C5-C6 122°,2.8

### CNc1ccc(C(F)(F)F)c(S(=O)(=O)Nc2cc[nH]n2)c1

conformer,shape,relative energy (kJ/mol)
1,C1-N2-C3-C4 14°; C5-C6-C7-F8 -105°; C6-C11-S12-O13 -171°; C11-S12-N15-C16 61°; S12-N15-C16-C17 55°,0.0
2,C1-N2-C3-C4 167°; C5-C6-C7-F8 -133°; C6-C11-S12-O13 37°; C11-S12-N15-C16 -61°; S12-N15-C16-C17 -55°,0.4
3,C1-N2-C3-C4 13°; C5-C6-C7-F8 105°; C6-C11-S12-O13 171°; C11-S12-N15-C16 -61°; S12-N15-C16-C17 -54°,0.6
4,C1-N2-C3-C4 -167°; C5-C6-C7-F8 142°; C6-C11-S12-O13 -165°; C11-S12-N15-C16 -65°; S12-N15-C16-C17 -23°,9.0
5,C1-N2-C3-C4 -167°; C5-C6-C7-F8 -22°; C6-C11-S12-O13 -64°; C11-S12-N15-C16 64°; S12-N15-C16-C17 24°,9.3

### CC(=O)N/C(=C\[C@H](C)c1cncc(P(C)C)c1)C(=O)[C@H]1CS1

conformer,shape,relative energy (kJ/mol)
1,C1-C2-N4-C5 169°; C2-N4-C5-C6 51°; C5-C6-C7-C8 166°; C6-C7-C9-C10 52°; C12-C13-P14-C15 -173°,0.0
2,C1-C2-N4-C5 163°; C2-N4-C5-C6 54°; C5-C6-C7-C8 -121°; C6-C7-C9-C10 -79°; C12-C13-P14-C15 -128°,2.5
3,C1-C2-N4-C5 165°; C2-N4-C5-C6 53°; C5-C6-C7-C8 -120°; C6-C7-C9-C10 -108°; C12-C13-P14-C15 -50°,3.1
4,C1-C2-N4-C5 -164°; C2-N4-C5-C6 -58°; C5-C6-C7-C8 -103°; C6-C7-C9-C10 -107°; C12-C13-P14-C15 -169°,4.7
5,C1-C2-N4-C5 166°; C2-N4-C5-C6 -122°; C5-C6-C7-C8 171°; C6-C7-C9-C10 -135°; C12-C13-P14-C15 13°,11.5

### CC(=O)N/C(=C\[C@H](C)c1cncc(P(C)C)c1)C(=O)[C@@H]1CS1

conformer,shape,relative energy (kJ/mol)
1,C1-C2-N4-C5 179°; C2-N4-C5-C6 50°; C5-C6-C7-C8 167°; C6-C7-C9-C10 -130°; C12-C13-P14-C15 -7°,0.0
2,C1-C2-N4-C5 174°; C2-N4-C5-C6 51°; C5-C6-C7-C8 166°; C6-C7-C9-C10 50°; C12-C13-P14-C15 -72°,0.9
3,C1-C2-N4-C5 168°; C2-N4-C5-C6 -121°; C5-C6-C7-C8 164°; C6-C7-C9-C10 -141°; C12-C13-P14-C15 -83°,7.0
4,C1-C2-N4-C5 165°; C2-N4-C5-C6 57°; C5-C6-C7-C8 -122°; C6-C7-C9-C10 15°; C12-C13-P14-C15 -174°,10.2
5,C1-C2-N4-C5 164°; C2-N4-C5-C6 57°; C5-C6-C7-C8 -122°; C6-C7-C9-C10 11°; C12-C13-P14-C15 13°,10.2

### CS[C@H]1C[C@H](OCC=O)OCS1

conformer,shape,relative energy (kJ/mol)
1,C1-S2-C3-C4 -56°; C4-C5-O6-C7 167°; C5-O6-C7-C8 -78°; O6-C7-C8-O9 5°; S2 on C3 equatorial; O6 on C5 axial,0.0
2,C1-S2-C3-C4 169°; C4-C5-O6-C7 172°; C5-O6-C7-C8 -173°; O6-C7-C8-O9 -175°; S2 on C3 equatorial; O6 on C5 axial,0.5
3,C1-S2-C3-C4 -56°; C4-C5-O6-C7 161°; C5-O6-C7-C8 77°; O6-C7-C8-O9 -155°; S2 on C3 equatorial; O6 on C5 axial,4.6
4,C1-S2-C3-C4 78°; C4-C5-O6-C7 163°; C5-O6-C7-C8 78°; O6-C7-C8-O9 -155°; S2 on C3 equatorial; O6 on C5 axial,10.5
5,C1-S2-C3-C4 67°; C4-C5-O6-C7 164°; C5-O6-C7-C8 -77°; O6-C7-C8-O9 4°,15.4